**Enthalpies of isomers, computed (isolated molecules, 298.15 K)**

**C6H3N3O3S (±2 kJ/mol)**

isomer: enthalpy above the lowest of these (kJ/mol)
O=C(Oc1ncco1)c1csnn1: 0
O=C(Oc1nnon1)c1ccsc1: 120

**C8H17N (±1.7 kJ/mol)**

CC[C@@H]1CCCC[C@H]1N: 0
C[C@@H]1CCCC[C@H]1CN: 5
CC(C)[C@@H]1CCC[C@H]1N: 15
CC[C@@H]1CCC[C@H]1CN: 27
C[C@@H]1CCC[C@H]1N(C)C: 68
CC(C)(CN)CC1CC1: 105
CC(C)[C@@H]1C[N@@]1C(C)C: 113
CC(C)(CCN)C1CC1: 114
C[C@@H](CCCN)C1CC1: 116
CC[C@@H]1C[N@@]1C(C)(C)C: 121
C=CC(C)(C)CN(C)C: 132
C=CCC(C)(C)N(C)C: 133

**C4H5ClF3NO (±0.8 kJ/mol)**

FC(F)(F)O[C@@H]1N[C@H]1CCl: 0
FC(F)(F)O[C@@H]1N[C@@H]1CCl: 0

**C7H13NO (±0.8 kJ/mol)**

C=C[C@@H](N)C[C@@H](O)C=C: 0
C=C[C@@H](N)C[C@H](O)C=C: 1